**Computed conformers (isolated molecules, atoms numbered as in the SMILES, hydrogens last, ±0.4 kJ/mol)**

C=C(C#CC)/C=C/COC:

conformer: shape | energy above the lowest (kJ/mol)
1: C1-C2-C6-C7 -180°; C6-C7-C8-O9 0°; C7-C8-O9-C10 180° | 0.0
2: C1-C2-C6-C7 180°; C6-C7-C8-O9 -123°; C7-C8-O9-C10 69° | 0.3
3: C1-C2-C6-C7 -180°; C6-C7-C8-O9 -125°; C7-C8-O9-C10 -178° | 2.2
4: C1-C2-C6-C7 180°; C6-C7-C8-O9 10°; C7-C8-O9-C10 81° | 2.4
5: C1-C2-C6-C7 179°; C6-C7-C8-O9 -119°; C7-C8-O9-C10 -74° | 6.3

CSc1cc[nH]c1NS(=O)(=O)c1cccc(N(C)C)c1:

1: C1-S2-C3-C4 90°; N6-C7-N8-S9 -58°; C7-N8-S9-O10 -177°; N8-S9-C12-C13 -99°; C15-C16-N17-C18 164°; hydrogen bond N6-H···O11 2.28 Å | 0.0
2: C1-S2-C3-C4 90°; N6-C7-N8-S9 -59°; C7-N8-S9-O10 -176°; N8-S9-C12-C13 -103°; C15-C16-N17-C18 -19°; hydrogen bond N6-H···O11 2.29 Å | 0.0
3: C1-S2-C3-C4 -86°; N6-C7-N8-S9 60°; C7-N8-S9-O10 176°; N8-S9-C12-C13 -81°; C15-C16-N17-C18 17° | 3.4
4: C1-S2-C3-C4 -86°; N6-C7-N8-S9 60°; C7-N8-S9-O10 -53°; N8-S9-C12-C13 -83°; C15-C16-N17-C18 -166° | 3.5
5: C1-S2-C3-C4 78°; N6-C7-N8-S9 65°; C7-N8-S9-O10 172°; N8-S9-C12-C13 -89°; C15-C16-N17-C18 -166° | 10.3

NCc1coc(C(N)=O)n1:

1: H11-N1-C2-C3 57°; N1-C2-C3-C4 118°; O5-C6-C7-N8 -180°; C6-C7-N8-H16 -178° | 0.0
2: H11-N1-C2-C3 -174°; N1-C2-C3-C4 -117°; O5-C6-C7-N8 180°; C6-C7-N8-H16 180° | 3.5
3: H11-N1-C2-C3 66°; N1-C2-C3-C4 -110°; O5-C6-C7-N8 180°; C6-C7-N8-H16 -3° | 7.3
4: H11-N1-C2-C3 -57°; N1-C2-C3-C4 -121°; O5-C6-C7-N8 -1°; C6-C7-N8-H16 179° | 12.5
5: H11-N1-C2-C3 55°; N1-C2-C3-C4 117°; O5-C6-C7-N8 -2°; C6-C7-N8-H16 0° | 15.3

CS(=O)(=O)CSCF:

1: C1-S2-C5-S6 -61°; S2-C5-S6-C7 -79°; C5-S6-C7-F8 -71° | 0.0
2: C1-S2-C5-S6 177°; S2-C5-S6-C7 -84°; C5-S6-C7-F8 -69° | 6.7
3: C1-S2-C5-S6 -46°; S2-C5-S6-C7 -56°; C5-S6-C7-F8 94° | 8.2
4: C1-S2-C5-S6 61°; S2-C5-S6-C7 -113°; C5-S6-C7-F8 71° | 8.9

Cc1ccc([C@H](Cl)Cc2ccc(C#N)cc2)cc1:

1: C4-C5-C6-Cl7 53°; C5-C6-C8-C9 -61°; C6-C8-C9-C10 93° | 0.0
2: C4-C5-C6-Cl7 -130°; C5-C6-C8-C9 -63°; C6-C8-C9-C10 -88° | 0.0
3: C4-C5-C6-Cl7 -131°; C5-C6-C8-C9 -61°; C6-C8-C9-C10 -87° | 0.3
4: C4-C5-C6-Cl7 37°; C5-C6-C8-C9 56°; C6-C8-C9-C10 89° | 2.8
5: C4-C5-C6-Cl7 -125°; C5-C6-C8-C9 -172°; C6-C8-C9-C10 -98° | 4.9

CCO[C@H]1C[C@H](COc2ccccc2)[C@H](CN)[C@H](C(C)=O)N[C@@H]1Br:

1: C1-C2-O3-C4 84°; C2-O3-C4-C5 80°; C5-C6-C7-O8 175°; C6-C7-O8-C9 177°; C7-O8-C9-C10 1°; hydrogen bond N22-H···O21 2.06 Å | 0.0
2: C1-C2-O3-C4 -170°; C2-O3-C4-C5 166°; C5-C6-C7-O8 65°; C6-C7-O8-C9 -177°; C7-O8-C9-C10 178° | 1.8
3: C1-C2-O3-C4 73°; C2-O3-C4-C5 121°; C5-C6-C7-O8 66°; C6-C7-O8-C9 -180°; C7-O8-C9-C10 1°; hydrogen bond N22-H···O21 2.06 Å | 5.5
4: C1-C2-O3-C4 -180°; C2-O3-C4-C5 148°; C5-C6-C7-O8 -56°; C6-C7-O8-C9 -176°; C7-O8-C9-C10 -6°; hydrogen bond N22-H···O21 2.05 Å | 7.0
5: C1-C2-O3-C4 176°; C2-O3-C4-C5 72°; C5-C6-C7-O8 -53°; C6-C7-O8-C9 178°; C7-O8-C9-C10 0°; hydrogen bond N22-H···O21 2.06 Å | 9.8